Reaction enthalpies from bond strengths (computed, gas phase, 298.15 K, bond dissociation enthalpies in kJ/mol, ±2 kJ/mol)

CSc1ccc(OC(C)=O)nn1 + chlorine (ClCl) → hydrogen chloride (Cl) + CSc1nnc(OC(C)=O)cc1Cl: ΔH -116.7 kJ/mol
  broken: H-C in CSc1ccc(OC(C)=O)nn1 469.3, Cl-Cl in chlorine (ClCl) 242.0
  formed: H-Cl in hydrogen chloride (Cl) 431.1, C-Cl in CSc1nnc(OC(C)=O)cc1Cl 396.9

NC(=O)c1nccc(C(F)(F)F)n1 + hydrogen peroxide (OO) → OC(F)(F)F + NC(=O)c1nccc(O)n1: ΔH -335.7 kJ/mol
  broken: C-C in NC(=O)c1nccc(C(F)(F)F)n1 424.2, O-O in hydrogen peroxide (OO) 209.5
  formed: C-O in OC(F)(F)F 479.6, C-O in NC(=O)c1nccc(O)n1 489.8

COC1COC(N)C1 + hydrogen chloride (Cl) → NC1CC(Cl)CO1 + methanol (CO): ΔH 3.7 kJ/mol
  broken: C-O in COC1COC(N)C1 358.2, Cl-H in hydrogen chloride (Cl) 431.1
  formed: C-Cl in NC1CC(Cl)CO1 347.5, O-H in methanol (CO) 438.1